Geometry (calculated, gas phase, Å, at the energy minimum)

42
C14H26ClN
H 0.49 -2.22 -0.86
H -0.42 2.62 0.48
C 0.40 0.92 -0.99
C 1.12 -0.27 -1.63
H 2.00 0.51 1.08
C 1.93 -1.46 -3.51
H -0.14 -1.89 3.07
Cl 2.21 -1.60 -5.27
H -0.88 -0.09 0.38
H 1.22 -1.06 0.96
H -2.41 -0.96 3.59
C -0.04 0.61 0.45
C -1.87 1.79 1.62
H -3.07 1.19 3.26
H -1.44 0.58 -2.10
H 0.81 0.34 -3.70
C 0.30 -1.59 -1.72
H -2.56 1.33 0.90
H -1.41 1.54 3.71
H 2.46 0.63 -3.13
H 2.01 -0.48 -1.04
H -1.96 -0.84 1.92
C 1.07 -0.03 1.29
H 1.14 1.73 -0.92
H 0.72 1.03 3.10
H 2.85 -1.80 -3.04
H -0.26 -0.80 4.42
C -1.73 -0.45 2.91
H -0.43 1.87 -2.76
C 0.73 -2.27 -3.04
H 1.76 -0.36 3.27
H 0.97 -3.32 -2.92
H -1.37 2.14 -1.30
H -0.05 -2.19 -3.79
H -2.20 2.82 1.77
C 0.85 -0.00 2.79
C -0.31 -0.84 3.33
C -0.77 1.41 -1.84
N -0.51 1.84 1.11
C -2.03 1.05 2.95
H -0.77 -1.38 -1.73
C 1.61 -0.04 -3.07
SMILES: C[C@H]([C@H]1CC[C@@H](Cl)C1)[C@H]1CCCCCCN1

42
C14H26ClN
H -1.55 0.38 1.96
H 2.79 1.09 -1.77
H -0.28 3.07 -1.18
C 1.99 -0.64 -0.77
Cl -4.96 -2.84 1.56
C 0.58 -0.11 -0.44
H 1.93 -1.23 -1.69
H -0.06 -2.12 -0.10
H -0.61 -1.10 2.01
C -0.76 -1.55 -2.05
C -2.74 -1.42 2.35
H 3.83 0.55 1.04
H -3.15 -0.89 3.21
H -2.48 -2.90 0.12
C -2.88 -1.88 0.02
H 3.97 -0.11 -1.32
H 0.15 -1.77 -2.61
C 2.41 2.15 0.86
N 0.18 1.07 -1.21
C -1.56 -0.68 1.68
H 0.64 1.10 -2.11
C -3.74 -1.58 1.22
H 4.33 1.84 -0.02
H 2.28 -1.33 0.02
C 0.24 2.35 -0.54
H 1.73 1.59 1.50
H -3.42 -1.82 -0.92
H -1.41 -2.42 -2.14
H -2.09 0.10 -0.28
H -0.36 2.27 0.37
C 3.08 0.41 -0.96
H 1.38 3.94 0.25
C 3.47 1.22 0.26
H 0.58 0.19 0.60
H -2.43 -2.41 2.68
C -0.47 -1.23 -0.59
C -1.75 -0.85 0.15
H -1.25 -0.70 -2.53
C 1.60 2.95 -0.16
H -4.31 -0.66 1.07
H 2.93 2.84 1.53
H 2.19 3.13 -1.06
SMILES: C[C@H]([C@@H]1CC[C@H](Cl)C1)[C@H]1CCCCCCN1

42
C12H27N3
H -0.37 3.30 1.76
C -0.32 1.64 -1.96
H -2.09 3.11 2.14
H 0.56 2.29 -0.14
C 1.28 -2.49 0.14
H -3.63 1.98 0.54
H 1.57 -1.33 1.89
H -1.21 1.16 -2.35
C 1.56 0.04 0.22
H 0.54 1.10 -2.36
H -2.60 4.18 0.06
H 3.00 -1.43 0.88
C 1.92 -1.30 0.86
H -0.66 -2.31 1.01
C -1.53 2.31 0.21
C -0.56 -0.93 -0.66
H -0.94 4.27 -0.53
H -0.28 2.65 -2.36
C 0.05 0.24 0.13
H -1.64 -0.83 -0.73
H -0.16 -0.94 -1.67
H -0.34 0.17 1.15
H 1.52 -3.40 -1.68
N 1.85 -2.58 -1.20
N 1.43 -3.69 0.98
H 2.00 0.84 0.82
H 3.28 -4.08 0.26
C -1.83 3.64 -0.49
H 0.86 -4.43 0.60
H -2.66 0.52 0.74
H 2.86 -2.60 -1.17
N 2.74 -4.21 1.11
C -1.23 2.63 1.68
C -0.28 1.64 -0.43
H 3.20 -3.70 1.85
H -0.66 -3.09 -0.57
H 1.99 0.10 -0.78
C -2.77 1.43 0.14
H -3.01 1.15 -0.88
C -0.23 -2.26 0.01
H -2.19 3.49 -1.50
H -1.01 1.73 2.26
SMILES: C[C@H]([C@@H]1CC[C@@](N)(NN)CC1)C(C)(C)C